Geometry (calculated, gas phase, Å, at the energy minimum):

O=C(F)c1nn[nH]c1O/C=N/O, C4H3FN4O3

Rotational constants (GHz): 2.058, 0.549, 0.434

15
C4H3FN4O3
O -0.369 2.442 2.160
C -0.656 2.673 1.032
F -1.122 3.870 0.661
C -0.563 1.754 -0.093
N -0.897 2.057 -1.380
N -0.705 1.022 -2.129
N -0.241 0.024 -1.336
C -0.140 0.441 -0.067
O 0.277 -0.259 1.000
C 0.655 -1.555 0.911
N 0.659 -2.203 -0.180
O 1.096 -3.510 0.057
H -0.020 -0.894 -1.687
H 0.949 -1.958 1.869
H 1.077 -3.905 -0.818

O=C(F)c1nn[nH]c1O/C=N\O, C4H3FN4O3

Rotational constants (GHz): 1.248, 0.954, 0.657

15
C4H3FN4O3
O 0.932 -1.436 -1.802
C 0.374 -1.897 -0.858
F -0.077 -3.151 -0.861
C 0.109 -1.211 0.394
N -0.491 -1.768 1.490
N -0.530 -0.898 2.443
N 0.040 0.240 1.974
C 0.442 0.088 0.709
O 1.093 1.071 0.068
C 0.681 1.389 -1.210
N -0.501 1.679 -1.558
O -1.395 1.588 -0.491
H 0.083 1.067 2.544
H 1.475 1.439 -1.935
H -2.234 1.800 -0.907

CC(=O)N[C@H](N)C(=O)NCCc1ccccc1, C12H17N3O2

Rotational constants (GHz): 1.626, 0.145, 0.137

34
C12H17N3O2
C 2.684 5.225 -0.994
C 1.318 4.714 -0.619
O 0.325 5.427 -0.647
N 1.251 3.417 -0.225
C -0.039 2.802 -0.008
N -0.785 3.295 1.129
C 0.207 1.295 0.105
O 1.215 0.776 -0.358
N -0.771 0.619 0.724
C -0.708 -0.820 0.876
C -1.103 -1.563 -0.401
C -0.917 -3.044 -0.235
C 0.350 -3.610 -0.381
C 0.547 -4.972 -0.182
C -0.524 -5.787 0.169
C -1.790 -5.234 0.318
C -1.983 -3.870 0.119
H 3.464 4.479 -0.863
H 2.909 6.096 -0.384
H 2.659 5.544 -2.034
H 2.012 2.779 -0.401
H -0.666 2.971 -0.888
H -0.196 3.281 1.953
H -1.019 4.264 0.948
H -1.516 1.168 1.119
H 0.312 -1.092 1.145
H -1.363 -1.106 1.698
H -2.141 -1.334 -0.646
H -0.477 -1.193 -1.213
H 1.184 -2.977 -0.658
H 1.533 -5.396 -0.303
H -0.374 -6.847 0.320
H -2.628 -5.862 0.587
H -2.972 -3.444 0.231